Computed reaction enthalpies from bond strengths (isolated molecules, 298.15 K, bond dissociation enthalpies in kJ/mol, from a machine-learned potential, ±2 kJ/mol)

[N-]=[N+]=CCCCCBr + OO (hydrogen peroxide) -> [N-]=[N+]=CCCCO + OCBr: ΔH -208 kJ/mol
  broken: C-C in [N-]=[N+]=CCCCCBr 376, O-O in OO (hydrogen peroxide) 210
  formed: C-O in [N-]=[N+]=CCCCO 397, C-O in OCBr 397

C#CCCCC + Br (hydrogen bromide) -> C#CBr (bromoacetylene) + CCCC (butane): ΔH 66 kJ/mol
  broken: C-C in C#CCCCC 524, Br-H in Br (hydrogen bromide) 365
  formed: C-Br in C#CBr (bromoacetylene) 399, C-H in CCCC (butane) 424

C#CCCCCC1CC1 + OO (hydrogen peroxide) -> C#CO (hydroxyacetylene) + OCCCCC1CC1: ΔH -171 kJ/mol
  broken: C-C in C#CCCCCC1CC1 524, O-O in OO (hydrogen peroxide) 210
  formed: C-O in C#CO (hydroxyacetylene) 512, C-O in OCCCCC1CC1 393

C#CCCCCCC#N + Cl (hydrogen chloride) -> N#CCCCCCl + C#CC (propyne): ΔH 21 kJ/mol
  broken: C-C in C#CCCCCCC#N 329, Cl-H in Cl (hydrogen chloride) 431
  formed: C-Cl in N#CCCCCCl 356, C-H in C#CC (propyne) 383

C#CCCCCCC=C + CCl (chloromethane) -> C#CCCCC + C=CCCCl: ΔH -6 kJ/mol
  broken: C-C in C#CCCCCCC=C 374, C-Cl in CCl (chloromethane) 350
  formed: C-C in C#CCCCC 375, C-Cl in C=CCCCl 355

C#CCCCCCF + CCl (chloromethane) -> C#CCCCC + FCCCl: ΔH 1 kJ/mol
  broken: C-C in C#CCCCCCF 378, C-Cl in CCl (chloromethane) 350
  formed: C-C in C#CCCCC 375, C-Cl in FCCCl 352